# Geometry and vibrations (computed, isolated molecules, Å, at the energy minimum)

## O[C@H](c1nncs1)[C@@]12CCCC[C@H]1SCCC2, C12H18N2OS2

35
O[C@H](c1nncs1)[C@@]12CCCC[C@H]1SCCC2 C12H18N2OS2
H 3.322 0.280 -1.222
C 1.495 0.690 -0.175
H -0.373 1.483 -1.788
C -0.076 -1.199 0.417
H 2.402 -1.151 -0.847
C 0.497 -1.380 1.795
H 2.210 -0.720 -3.261
H 1.955 0.631 0.810
C 1.677 -0.063 -2.573
C 2.307 -0.118 -1.184
H -2.559 0.248 1.314
C -0.539 0.432 -1.522
C 0.194 -0.429 -2.545
H -0.411 2.266 0.528
C -2.858 1.410 -0.470
H -0.252 -0.271 -3.528
C -2.226 1.197 0.898
H -3.943 1.339 -0.422
H 0.911 -1.856 5.156
C 0.011 0.272 -0.085
H -2.583 1.988 1.563
S -0.526 -1.611 3.165
C -0.700 1.260 0.853
H 1.774 0.953 -2.966
C 0.914 -1.699 4.089
H -1.896 -1.396 -0.259
H 0.532 -1.818 -0.246
H 1.510 1.742 -0.475
N 1.766 -1.402 2.072
H -2.602 2.397 -0.862
H -0.298 1.142 1.863
N 2.016 -1.582 3.409
S -2.333 0.181 -1.691
H 0.063 -1.487 -2.308
O -1.386 -1.730 0.495

Vibrational wavenumbers, cm⁻¹: 26, 52, 104, 120, 140, 165, 204, 208, 254, 273, 288, 313, 337, 352, 367, 394, 426, 450, 473, 513, 533, 546, 579, 592, 631, 663, 690, 728, 748, 778, 802, 825, 830, 841, 865, 878, 902, 919, 924, 956, 976, 996, 1036, 1044, 1060, 1074, 1091, 1110, 1126, 1138, 1159, 1168, 1193, 1203, 1219, 1253, 1255, 1262, 1289, 1301, 1313, 1323, 1339, 1345, 1359, 1371, 1377, 1384, 1391, 1396, 1402, 1431, 1445, 1470, 1482, 1491, 1496, 1498, 1503, 1516, 1517, 2998, 3009, 3021, 3022, 3034, 3035, 3040, 3047, 3058, 3065, 3079, 3083, 3094, 3104, 3108, 3115, 3243, 3588
Zero-point energy: 773.0 kJ/mol
Entropy at 298.15 K (vibrations below 60 cm^-1 counted as 60): 507.0 J/(mol K)
Rotational constants (GHz): 0.627, 0.332, 0.256

## O[C@H](c1nncs1)[C@@]12CCCC[C@@H]1SCCC2, C12H18N2OS2

35
O[C@H](c1nncs1)[C@@]12CCCC[C@@H]1SCCC2 C12H18N2OS2
H 1.095 -1.078 -2.761
H 2.581 -0.299 -0.043
N -2.298 -1.210 -3.548
H 0.382 -2.193 -0.352
O 1.405 -1.423 -1.916
C -0.697 2.624 0.583
H 1.448 1.099 -1.658
C 0.544 1.183 -1.054
C 0.528 2.516 -0.312
H -1.656 1.498 2.169
C -0.969 -1.427 -1.769
C 0.682 -1.262 2.702
H 1.771 -2.293 1.169
C 1.766 -0.181 0.671
H -1.599 2.622 -0.037
H 0.702 -2.123 3.367
H -1.666 0.098 0.201
H 1.432 2.627 0.292
S -0.957 -1.293 1.933
H -4.119 -2.047 -2.964
C 0.326 -1.327 -1.008
C 1.805 -1.329 1.679
H 0.541 3.328 -1.040
H 1.949 0.752 1.206
C -0.756 1.452 1.555
H -0.692 3.566 1.134
H 2.761 -1.293 2.207
C -3.100 -1.799 -2.713
H -0.302 1.163 -1.747
N -1.063 -1.003 -2.996
C -0.755 0.120 0.805
H 0.770 -0.367 3.319
H 0.095 1.504 2.238
S -2.415 -2.154 -1.179
C 0.459 -0.046 -0.132

Vibrational wavenumbers, cm⁻¹: 31, 62, 84, 123, 146, 168, 186, 204, 233, 264, 288, 314, 333, 347, 366, 378, 391, 403, 441, 460, 515, 546, 564, 604, 618, 654, 687, 734, 764, 777, 809, 820, 829, 848, 870, 878, 914, 922, 934, 954, 982, 1002, 1018, 1063, 1064, 1074, 1088, 1095, 1104, 1128, 1152, 1166, 1182, 1193, 1222, 1245, 1254, 1272, 1294, 1300, 1312, 1319, 1331, 1349, 1351, 1370, 1376, 1382, 1390, 1395, 1399, 1448, 1453, 1475, 1486, 1492, 1494, 1498, 1503, 1506, 1513, 3019, 3028, 3034, 3036, 3037, 3044, 3050, 3053, 3077, 3080, 3081, 3088, 3093, 3101, 3106, 3110, 3244, 3766
Zero-point energy: 773.1 kJ/mol
Entropy at 298.15 K (vibrations below 60 cm^-1 counted as 60): 512.0 J/(mol K)
Rotational constants (GHz): 0.568, 0.334, 0.304

## O[C@H](c1nncs1)[C@H]1CC[C@H](NCn2cccn2)S1, C11H15N5OS2

34
O[C@H](c1nncs1)[C@H]1CC[C@H](NCn2cccn2)S1 C11H15N5OS2
S -0.359 -0.486 -0.778
H -0.087 4.829 0.976
H 3.869 3.148 0.723
N -1.251 -3.964 -1.784
H 0.207 2.120 -1.663
H -2.034 1.880 -0.499
C -0.144 -3.694 -1.160
H 0.330 1.043 0.969
C 2.093 4.400 1.287
C -0.637 0.828 0.516
H -1.993 -2.141 -0.146
C -1.163 -1.264 1.665
N -1.161 2.054 -0.016
H -0.428 -3.775 0.936
O 1.236 -2.720 0.545
H -2.601 0.244 1.120
H 2.437 5.093 2.033
H 1.429 -1.875 0.110
H -1.880 -1.844 2.245
C 2.829 3.404 0.617
C -0.248 2.755 -0.899
N 0.857 3.302 -0.150
H -0.195 -1.320 2.167
N 2.076 2.735 -0.250
C -1.584 0.186 1.517
C 0.226 -4.730 -3.236
N -1.041 -4.571 -2.995
C -1.028 -1.839 0.258
H -0.795 3.563 -1.381
C -0.088 -3.044 0.199
H -1.559 0.734 2.458
H 0.588 -5.186 -4.144
C 0.823 4.296 0.767
S 1.279 -4.161 -2.008

Vibrational wavenumbers, cm⁻¹: 15, 23, 25, 29, 48, 56, 96, 133, 168, 193, 209, 227, 256, 290, 342, 381, 404, 428, 474, 510, 516, 536, 544, 614, 623, 632, 644, 655, 667, 698, 713, 751, 764, 804, 816, 829, 850, 898, 903, 918, 925, 932, 977, 982, 1007, 1028, 1032, 1043, 1063, 1081, 1110, 1124, 1141, 1169, 1178, 1198, 1222, 1229, 1244, 1260, 1266, 1278, 1293, 1314, 1326, 1328, 1345, 1379, 1389, 1394, 1419, 1430, 1437, 1442, 1485, 1488, 1499, 1502, 1511, 1515, 1559, 3035, 3035, 3049, 3052, 3089, 3091, 3105, 3110, 3111, 3243, 3254, 3264, 3282, 3522, 3672
Zero-point energy: 706.6 kJ/mol
Entropy at 298.15 K (vibrations below 60 cm^-1 counted as 60): 568.2 J/(mol K)
Rotational constants (GHz): 0.679, 0.149, 0.141

## O[C@H](c1nncs1)[C@H]1CC[C@@H](NCn2cccn2)S1, C11H15N5OS2

34
O[C@H](c1nncs1)[C@H]1CC[C@@H](NCn2cccn2)S1 C11H15N5OS2
H -0.156 -1.438 -5.232
H -1.317 -4.107 3.530
H -0.772 1.249 3.488
H 0.543 -1.663 -0.470
S -1.390 0.272 -0.074
C 0.125 1.054 -0.688
H -1.720 3.171 0.591
H 0.124 3.216 -0.811
H -0.649 -2.056 -2.597
H -0.513 3.188 1.877
O 0.810 0.647 2.418
C 1.353 -1.064 -0.879
C -0.581 0.635 2.603
S 0.017 -2.081 3.067
C 1.672 -0.530 -4.315
H 1.201 2.554 0.412
C -1.375 -3.048 3.341
N 1.209 -1.073 -2.321
C 0.216 2.451 -0.043
H 2.310 -1.511 -0.621
C -1.390 1.251 1.457
H 2.134 0.768 -0.607
N 1.306 0.263 -0.306
H -2.428 1.290 1.785
C -0.882 2.624 1.020
C 0.444 -1.215 -4.370
H 1.031 0.369 1.503
H 2.242 -0.105 -5.123
H 0.030 1.113 -1.774
N 2.131 -0.441 -3.069
N -2.322 -1.072 3.051
C 0.176 -1.541 -3.058
N -2.505 -2.407 3.310
C -1.072 -0.758 2.903

Vibrational wavenumbers, cm⁻¹: 17, 29, 37, 47, 59, 82, 87, 144, 186, 197, 226, 229, 261, 291, 325, 369, 435, 442, 488, 518, 540, 604, 617, 629, 641, 659, 668, 717, 729, 753, 764, 768, 808, 820, 829, 831, 852, 882, 902, 912, 917, 931, 933, 965, 986, 1017, 1038, 1043, 1063, 1098, 1105, 1109, 1152, 1163, 1195, 1205, 1218, 1240, 1246, 1259, 1273, 1293, 1302, 1319, 1326, 1345, 1355, 1361, 1365, 1371, 1416, 1438, 1444, 1477, 1483, 1487, 1491, 1499, 1506, 1508, 1555, 3036, 3050, 3059, 3068, 3088, 3098, 3106, 3124, 3147, 3241, 3253, 3259, 3282, 3383, 3491
Zero-point energy: 709.3 kJ/mol
Entropy at 298.15 K (vibrations below 60 cm^-1 counted as 60): 559.0 J/(mol K)
Rotational constants (GHz): 0.546, 0.211, 0.183

## O[C@H](c1nncs1)[C@@H]1CC[C@@H](NCn2cccn2)S1, C11H15N5OS2

34
O[C@H](c1nncs1)[C@@H]1CC[C@@H](NCn2cccn2)S1 C11H15N5OS2
H -1.221 -1.152 -0.388
C -0.460 -0.113 1.345
S 0.057 1.526 -0.711
N 0.684 -0.584 -2.211
C 0.653 -0.208 -0.817
H 1.491 -5.355 0.291
H 1.451 -1.878 -3.608
H -1.831 2.677 3.261
H 0.570 2.349 2.034
C -0.514 2.351 1.891
C -1.405 5.872 0.596
N -2.238 5.546 1.536
C -0.854 1.281 0.852
C -0.268 -0.987 0.120
C 1.215 -4.629 -0.450
H 1.681 -0.243 -0.449
N 0.036 -3.517 -2.034
C 1.532 -1.689 -2.540
H -1.211 -0.498 2.031
H 0.481 -0.039 1.898
N -1.964 4.303 2.037
H -0.836 -5.197 -1.160
H 2.947 -3.212 -0.628
C 1.966 -3.562 -0.897
H -0.253 -0.725 -2.566
S -0.217 4.683 0.234
H 0.152 -1.963 0.368
C 0.024 -4.550 -1.194
N 1.230 -2.934 -1.841
H -1.457 6.814 0.074
O -1.135 2.024 3.112
C -0.949 3.728 1.462
H -1.925 1.326 0.649
H 2.566 -1.446 -2.296

Vibrational wavenumbers, cm⁻¹: 18, 24, 45, 50, 64, 69, 89, 144, 174, 199, 216, 232, 262, 286, 325, 368, 377, 392, 437, 464, 478, 503, 530, 575, 615, 628, 653, 665, 687, 738, 760, 767, 778, 787, 816, 832, 846, 887, 900, 915, 920, 932, 982, 989, 1009, 1029, 1061, 1064, 1073, 1098, 1107, 1113, 1124, 1158, 1182, 1196, 1201, 1221, 1245, 1256, 1262, 1287, 1300, 1309, 1314, 1336, 1360, 1370, 1379, 1389, 1419, 1439, 1451, 1453, 1478, 1482, 1490, 1495, 1498, 1520, 1553, 3032, 3033, 3039, 3047, 3065, 3075, 3103, 3122, 3138, 3244, 3253, 3259, 3282, 3542, 3724
Zero-point energy: 706.4 kJ/mol
Entropy at 298.15 K (vibrations below 60 cm^-1 counted as 60): 568.4 J/(mol K)
Rotational constants (GHz): 0.943, 0.134, 0.123

## O[C@H](c1nnn[nH]1)[C@@H]1CCc2cccnc2C1, C11H13N5O

30
O[C@H](c1nnn[nH]1)[C@@H]1CCc2cccnc2C1 C11H13N5O
C -2.312 0.838 -1.614
H 2.393 0.795 0.579
C -0.943 0.880 -1.404
N -0.887 -1.517 -1.139
C 0.949 -1.209 1.890
C -2.211 -1.537 -1.357
C 0.798 2.126 -0.070
H -0.482 0.245 1.343
C 0.593 0.202 1.541
H 1.620 -1.209 -0.706
C -0.107 2.123 -1.323
H 0.248 2.525 0.782
C 1.189 -0.230 -0.894
N 1.717 -1.541 2.903
H 0.005 -2.432 0.420
H -0.738 3.011 -1.334
H 1.446 0.556 3.238
H 1.628 2.809 -0.246
N 0.561 -2.331 1.271
C 1.341 0.726 0.300
C -2.956 -0.396 -1.609
C -0.273 -0.333 -1.200
N 1.795 -2.899 2.885
H -4.021 -0.472 -1.770
H 1.717 0.197 -1.750
H -2.685 -2.508 -1.308
O 0.854 1.038 2.647
H -2.871 1.752 -1.768
H 0.524 2.174 -2.214
N 1.109 -3.381 1.907

Vibrational wavenumbers, cm⁻¹: 51, 70, 96, 105, 137, 175, 224, 253, 274, 322, 341, 373, 408, 417, 430, 493, 507, 526, 550, 603, 676, 700, 733, 755, 791, 801, 814, 832, 863, 874, 887, 959, 962, 988, 994, 1007, 1015, 1065, 1074, 1084, 1093, 1097, 1105, 1134, 1144, 1172, 1200, 1219, 1227, 1248, 1253, 1271, 1293, 1296, 1314, 1323, 1353, 1364, 1374, 1383, 1395, 1456, 1474, 1480, 1488, 1500, 1508, 1515, 1594, 1628, 1642, 3028, 3029, 3045, 3062, 3073, 3095, 3112, 3131, 3181, 3186, 3214, 3385, 3752
Zero-point energy: 640.4 kJ/mol
Entropy at 298.15 K (vibrations below 60 cm^-1 counted as 60): 476.6 J/(mol K)
Rotational constants (GHz): 0.804, 0.400, 0.306